# Vibrations (calculated, gas phase, harmonic)

## O=C(O)CNC(=O)OCCc1ccccc1, C11H13NO4

Harmonic vibrations (cm^-1): 25, 35, 46, 51, 60, 78, 114, 123, 228, 257, 294, 334, 360, 383, 412, 452, 493, 500, 522, 557, 589, 628, 644, 669, 713, 719, 764, 783, 794, 865, 870, 875, 926, 937, 980, 992, 1008, 1019, 1040, 1050, 1076, 1082, 1116, 1168, 1172, 1202, 1202, 1230, 1241, 1266, 1303, 1312, 1332, 1335, 1366, 1380, 1415, 1433, 1454, 1486, 1490, 1494, 1535, 1554, 1633, 1655, 1791, 1828, 3049, 3079, 3086, 3108, 3141, 3142, 3163, 3178, 3186, 3194, 3205, 3636, 3774
Zero-point energy: 614 kJ/mol
Entropy at 298.15 K (vibrations below 60 cm^-1 counted as 60): 522.3 J/(mol K)
Rotational constants (GHz): 0.884, 0.316, 0.257

## O=C(O)CNC(=O)OCCl, C4H6ClNO4

Harmonic vibrations (cm^-1): 18, 44, 53, 70, 90, 242, 287, 346, 355, 439, 495, 523, 576, 645, 670, 704, 747, 789, 876, 898, 1024, 1063, 1089, 1170, 1196, 1257, 1298, 1305, 1331, 1377, 1432, 1458, 1483, 1564, 1820, 1834, 3086, 3129, 3142, 3211, 3642, 3773
Zero-point energy: 302 kJ/mol
Entropy at 298.15 K (vibrations below 60 cm^-1 counted as 60): 432.8 J/(mol K)
Rotational constants (GHz): 3.857, 0.438, 0.427

## O=C(O)CNC(=O)OC[N+](=O)[O-], C4H6N2O6

Harmonic vibrations (cm^-1): 20, 44, 57, 70, 96, 115, 156, 257, 316, 333, 356, 478, 506, 524, 569, 607, 627, 652, 705, 733, 790, 890, 915, 1004, 1029, 1112, 1144, 1193, 1226, 1246, 1258, 1307, 1331, 1384, 1410, 1446, 1472, 1501, 1560, 1640, 1816, 1829, 3059, 3096, 3125, 3207, 3625, 3774
Zero-point energy: 333 kJ/mol
Entropy at 298.15 K (vibrations below 60 cm^-1 counted as 60): 461.0 J/(mol K)
Rotational constants (GHz): 2.691, 0.367, 0.362

## O=C(O)COC(=O)NCC(F)(F)F, C5H6F3NO4

Harmonic vibrations (cm^-1): 21, 35, 50, 59, 69, 102, 220, 237, 282, 311, 340, 376, 430, 456, 497, 534, 537, 596, 638, 665, 673, 721, 784, 850, 881, 905, 1017, 1059, 1104, 1166, 1202, 1207, 1224, 1263, 1306, 1316, 1333, 1345, 1435, 1444, 1466, 1476, 1578, 1812, 1846, 3086, 3094, 3154, 3156, 3670, 3778
Zero-point energy: 340 kJ/mol
Entropy at 298.15 K (vibrations below 60 cm^-1 counted as 60): 478.5 J/(mol K)
Rotational constants (GHz): 2.489, 0.301, 0.299